Calculated reaction enthalpies from bond strengths (isolated molecules, 298.15 K, bond dissociation enthalpies in kJ/mol, ±1.9 kJ/mol)

Cc1cc(O)[nH]n1 + O (water) -> OCc1cc(O)[nH]n1 + [H][H] (hydrogen)
Broken: C-H in Cc1cc(O)[nH]n1 384.0, O-H in O (water) 496.4
Formed: C-O in OCc1cc(O)[nH]n1 350.4, H-H in [H][H] (hydrogen) 435.4
ΔH = 880.4 - 785.8 = 94.6 kJ/mol